**Conformers of C[C@@H](c1cc[nH]c1)[C@@H]1CS[C@@H]2CCNCC[C@@H]2c2ncncc21, computed (gas phase, atoms numbered as in the SMILES, hydrogens last, ±0.1 kcal/mol)**

conformer	shape	relative energy (kcal/mol)
1	C1-C2-C3-C4 59°; C1-C2-C8-C9 -173°	0.00
2	C1-C2-C3-C4 -53°; C1-C2-C8-C9 -65°	0.27
3	C1-C2-C3-C4 61°; C1-C2-C8-C9 -176°	0.49
4	C1-C2-C3-C4 -136°; C1-C2-C8-C9 -172°	0.87
5	C1-C2-C3-C4 63°; C1-C2-C8-C9 -169°	2.03